# Heats of reaction, calculated (gas phase, 298.15 K, machine-learned potential, ±2 kJ/mol)

{"reaction": "CC(C)C(Br)CC(=O)O = CC(C)C=CC(=O)O + Br", "reaction_enthalpy_kj_per_mol": 63.7}